## Conformers, computed (isolated molecules, atoms numbered as in the SMILES, hydrogens last, ±0.1 kcal/mol)

### C[Si](C)(C)[C@H]1C[C@H]1/C=C\CO

{"conformer": "1", "shape": "C1-Si2-C5-C6 -134°; C6-C7-C8-C9 -153°; C8-C9-C10-O11 -118°; C9-C10-O11-H29 52°", "energy_above_the_lowest_kcal_per_mol": 0.00}
{"conformer": "2", "shape": "C1-Si2-C5-C6 -19°; C6-C7-C8-C9 -42°; C8-C9-C10-O11 112°; C9-C10-O11-H29 -50°", "energy_above_the_lowest_kcal_per_mol": 1.08}
{"conformer": "3", "shape": "C1-Si2-C5-C6 108°; C6-C7-C8-C9 -156°; C8-C9-C10-O11 103°; C9-C10-O11-H29 49°", "energy_above_the_lowest_kcal_per_mol": 1.16}
{"conformer": "4", "shape": "C1-Si2-C5-C6 100°; C6-C7-C8-C9 -44°; C8-C9-C10-O11 -133°; C9-C10-O11-H29 59°", "energy_above_the_lowest_kcal_per_mol": 1.58}
{"conformer": "5", "shape": "C1-Si2-C5-C6 -14°; C6-C7-C8-C9 -41°; C8-C9-C10-O11 106°; C9-C10-O11-H29 170°", "energy_above_the_lowest_kcal_per_mol": 1.87}

### C[Si](C)(C)[C@H]1C[C@@H]1/C=C/CO

{"conformer": "1", "shape": "C1-Si2-C5-C6 -30°; C6-C7-C8-C9 148°; C8-C9-C10-O11 -118°; C9-C10-O11-H29 53°", "energy_above_the_lowest_kcal_per_mol": 0.00}
{"conformer": "2", "shape": "C1-Si2-C5-C6 -24°; C6-C7-C8-C9 20°; C8-C9-C10-O11 120°; C9-C10-O11-H29 -54°", "energy_above_the_lowest_kcal_per_mol": 1.68}
{"conformer": "3", "shape": "C1-Si2-C5-C6 -159°; C6-C7-C8-C9 -38°; C8-C9-C10-O11 -118°; C9-C10-O11-H29 53°", "energy_above_the_lowest_kcal_per_mol": 1.95}
{"conformer": "4", "shape": "C1-Si2-C5-C6 -34°; C6-C7-C8-C9 -34°; C8-C9-C10-O11 8°; C9-C10-O11-H29 60°", "energy_above_the_lowest_kcal_per_mol": 2.85}
{"conformer": "5", "shape": "C1-Si2-C5-C6 -34°; C6-C7-C8-C9 -36°; C8-C9-C10-O11 0°; C9-C10-O11-H29 179°", "energy_above_the_lowest_kcal_per_mol": 3.44}

### C[Si](C)(C)[C@H]1C[C@@H]1/C=C\CO

{"conformer": "1", "shape": "C1-Si2-C5-C6 -142°; C6-C7-C8-C9 153°; C8-C9-C10-O11 113°; C9-C10-O11-H29 -49°", "energy_above_the_lowest_kcal_per_mol": 0.00}
{"conformer": "2", "shape": "C1-Si2-C5-C6 100°; C6-C7-C8-C9 154°; C8-C9-C10-O11 110°; C9-C10-O11-H29 -51°", "energy_above_the_lowest_kcal_per_mol": 0.04}
{"conformer": "3", "shape": "C1-Si2-C5-C6 -142°; C6-C7-C8-C9 155°; C8-C9-C10-O11 59°; C9-C10-O11-H29 41°", "energy_above_the_lowest_kcal_per_mol": 0.28}
{"conformer": "4", "shape": "C1-Si2-C5-C6 88°; C6-C7-C8-C9 -125°; C8-C9-C10-O11 120°; C9-C10-O11-H29 -52°", "energy_above_the_lowest_kcal_per_mol": 1.87}
{"conformer": "5", "shape": "C1-Si2-C5-C6 -157°; C6-C7-C8-C9 62°; C8-C9-C10-O11 -128°; C9-C10-O11-H29 57°", "energy_above_the_lowest_kcal_per_mol": 2.42}

### C=C(/C=C/[SiH3])c1ccc(C#N)cc1

{"conformer": "1", "shape": "C1-C2-C3-C4 180°; C1-C2-C6-C7 -90°", "energy_above_the_lowest_kcal_per_mol": 0.00}
{"conformer": "2", "shape": "C1-C2-C3-C4 -39°; C1-C2-C6-C7 -33°", "energy_above_the_lowest_kcal_per_mol": 0.92}
{"conformer": "3", "shape": "C1-C2-C3-C4 180°; C1-C2-C6-C7 -90°", "energy_above_the_lowest_kcal_per_mol": 1.46}
{"conformer": "4", "shape": "C1-C2-C3-C4 23°; C1-C2-C6-C7 -45°", "energy_above_the_lowest_kcal_per_mol": 2.10}

### O=C(c1nccc2c1CCS2)[C@]12CCCC[C@@H]1CCNC2

{"conformer": "1", "shape": "O1-C2-C3-N4 -146°; O1-C2-C12-C13 102°; C2 on C12 axial; C21 on C12 equatorial; C18 on C17 equatorial; C2 on C12 axial; C13 on C12 equatorial; C16 on C17 equatorial", "energy_above_the_lowest_kcal_per_mol": 0.00}
{"conformer": "2", "shape": "O1-C2-C3-N4 172°; O1-C2-C12-C13 125°; C2 on C12 axial; C21 on C12 equatorial; C18 on C17 equatorial; C2 on C12 axial; C13 on C12 equatorial; C16 on C17 equatorial", "energy_above_the_lowest_kcal_per_mol": 0.94}
{"conformer": "3", "shape": "O1-C2-C3-N4 -117°; O1-C2-C12-C13 -24°; C2 on C12 axial; C21 on C12 equatorial; C18 on C17 equatorial; C2 on C12 axial; C13 on C12 equatorial; C16 on C17 equatorial; hydrogen bond N20-H···N4 2.13 Å", "energy_above_the_lowest_kcal_per_mol": 2.40}
{"conformer": "4", "shape": "O1-C2-C3-N4 115°; O1-C2-C12-C13 -55°; C2 on C12 axial; C21 on C12 equatorial; C18 on C17 equatorial; C2 on C12 axial; C13 on C12 equatorial; C16 on C17 equatorial", "energy_above_the_lowest_kcal_per_mol": 2.47}
{"conformer": "5", "shape": "O1-C2-C3-N4 -145°; O1-C2-C12-C13 104°", "energy_above_the_lowest_kcal_per_mol": 2.75}

### C[Si](C)(CCN)[C@H]1COCN(C=O)C1

{"conformer": "1", "shape": "C1-Si2-C4-C5 62°; Si2-C4-C5-N6 180°; C4-C5-N6-H25 -58°; C1-Si2-C7-C8 -63°; C10-N11-C12-O13 -165°", "energy_above_the_lowest_kcal_per_mol": 0.00}
{"conformer": "2", "shape": "C1-Si2-C4-C5 178°; Si2-C4-C5-N6 -171°; C4-C5-N6-H25 -179°; C1-Si2-C7-C8 75°; C10-N11-C12-O13 -165°", "energy_above_the_lowest_kcal_per_mol": 0.24}
{"conformer": "3", "shape": "C1-Si2-C4-C5 -60°; Si2-C4-C5-N6 177°; C4-C5-N6-H25 57°; C1-Si2-C7-C8 39°; C10-N11-C12-O13 -165°", "energy_above_the_lowest_kcal_per_mol": 0.29}
{"conformer": "4", "shape": "C1-Si2-C4-C5 84°; Si2-C4-C5-N6 -62°; C4-C5-N6-H25 73°; C1-Si2-C7-C8 -61°; C10-N11-C12-O13 -164°", "energy_above_the_lowest_kcal_per_mol": 0.93}
{"conformer": "5", "shape": "C1-Si2-C4-C5 -70°; Si2-C4-C5-N6 -76°; C4-C5-N6-H25 -175°; C1-Si2-C7-C8 -65°; C10-N11-C12-O13 -165°", "energy_above_the_lowest_kcal_per_mol": 1.18}